# Bonds broken and formed (computed, isolated molecules, 298.15 K, bond dissociation enthalpies in kcal/mol, ±0.5 kcal/mol)

C#CC(N)C(=O)OCC(=O)O + Br (hydrogen bromide) -> C#CC(N)Br + O=COCC(=O)O; broken C-C in C#CC(N)C(=O)OCC(=O)O 74.1, Br-H in Br (hydrogen bromide) 87.2; formed C-Br in C#CC(N)Br 53.8, C-H in O=COCC(=O)O 100.4; ΔH 161.3 - 154.2 = 7.1 kcal/mol

C#CC(N)C(=O)OCC(C)=O + CCl (chloromethane) -> CN (methylamine) + C#CC(Cl)C(=O)OCC(C)=O; broken N-C in C#CC(N)C(=O)OCC(C)=O 70.6, C-Cl in CCl (chloromethane) 83.6; formed N-C in CN (methylamine) 84.2, C-Cl in C#CC(Cl)C(=O)OCC(C)=O 62.5; ΔH 154.2 - 146.7 = 7.5 kcal/mol

C#CC(N)C(=O)OCC1CC1 + N (ammonia) -> C#CC(N)C(N)=O + OCC1CC1 (hydroxymethylcyclopropane); broken C-O in C#CC(N)C(=O)OCC1CC1 100.0, N-H in N (ammonia) 107.2; formed C-N in C#CC(N)C(N)=O 100.8, O-H in OCC1CC1 (hydroxymethylcyclopropane) 105.0; ΔH 207.2 - 205.8 = 1.4 kcal/mol

C#CC(N)C(=O)OCN + S (hydrogen sulfide) -> C#CC(N)S + NCOC=O; broken C-C in C#CC(N)C(=O)OCN 71.4, S-H in S (hydrogen sulfide) 90.9; formed C-S in C#CC(N)S 55.5, C-H in NCOC=O 97.8; ΔH 162.3 - 153.3 = 9.0 kcal/mol

C#CC(N)C(=O)OCN(C)C + F (hydrogen fluoride) -> C#CF (fluoroacetylene) + CN(C)COC(=O)CN; broken C-C in C#CC(N)C(=O)OCN(C)C 102.2, F-H in F (hydrogen fluoride) 136.3; formed C-F in C#CF (fluoroacetylene) 129.6, C-H in CN(C)COC(=O)CN 81.0; ΔH 238.5 - 210.6 = 27.9 kcal/mol

C#CC(N)C(=O)OCSC + OO (hydrogen peroxide) -> C#CC(O)C(=O)OCSC + NO (hydroxylamine); broken C-N in C#CC(N)C(=O)OCSC 70.8, O-O in OO (hydrogen peroxide) 50.1; formed C-O in C#CC(O)C(=O)OCSC 78.5, N-O in NO (hydroxylamine) 63.6; ΔH 120.9 - 142.1 = -21.2 kcal/mol